# Electron affinities of radicals, calculated (gas phase, 298.15 K, ±0.02 eV)

radical,anion,electron affinity (eV)
O=C([N]c1cscc1OC(F)(F)F)c1ccccc1,O=C([N-]c1cscc1OC(F)(F)F)c1ccccc1,3.186
O=C([N]c1n[nH]c(CC(F)F)n1)OCCCO,O=C([N-]c1n[nH]c(CC(F)F)n1)OCCCO,3.090
O=C(NC1=N[N]C(CC(F)F)=N1)OCCCO,O=C(Nc1n[n-]c(CC(F)F)n1)OCCCO,3.669
[O]CCCOC(=O)Nc1n[nH]c(CC(F)F)n1,O=C(Nc1n[nH]c(CC(F)F)n1)OCCC[O-],2.600
COc1ccccc1C[NH],COc1ccccc1C[NH-],0.917
[CH2]C(=O)C1(C#N)CCN1,[CH2-]C(=O)C1(C#N)CCN1,2.610
CC(=O)C1(C#N)CC[N]1,CC(=O)C1(C#N)CC[N-]1,1.972
[O]CCCOC(=O)c1cnsc1,O=C(OCCC[O-])c1cnsc1,2.246
C=C(C)[C](N)C(=O)NC,C=C(C)[C-](N)C(=O)NC,1.234
C=C(C)C([NH])C(=O)NC,C=C(C)C([NH-])C(=O)NC,1.664
C=C(C)C(N)C(=O)[N]C,C=C(C)C(N)C(=O)[N-]C,2.868
C=C(C[NH])COC=CC#N,C=C(C[NH-])COC=CC#N,1.713